Conformers (calculated, gas phase, atoms numbered as in the SMILES, hydrogens last, machine-learned potential, ±0.1 kcal/mol)

**CC(=O)N1COCC[C@@H]1C(=O)OCS(=O)(=O)c1nccnn1**

conformer: shape | relative energy (kcal/mol)
- 1: C1-C2-N4-C5 179°; C8-C9-C10-O11 25°; C9-C10-O12-C13 171°; C10-O12-C13-S14 -96°; O12-C13-S14-O15 59° | 0.00
- 2: C1-C2-N4-C5 178°; C8-C9-C10-O11 50°; C9-C10-O12-C13 -168°; C10-O12-C13-S14 105°; O12-C13-S14-O15 170° | 0.06
- 3: C1-C2-N4-C5 -1°; C8-C9-C10-O11 -116°; C9-C10-O12-C13 -170°; C10-O12-C13-S14 95°; O12-C13-S14-O15 -178° | 1.53
- 4: C1-C2-N4-C5 -34°; C8-C9-C10-O11 -174°; C9-C10-O12-C13 -176°; C10-O12-C13-S14 142°; O12-C13-S14-O15 -176° | 3.17
- 5: C1-C2-N4-C5 -8°; C8-C9-C10-O11 76°; C9-C10-O12-C13 167°; C10-O12-C13-S14 -77°; O12-C13-S14-O15 -23° | 4.78

**CC(=O)N1COc2c(C#CF)cccc2C1**

- 1: C1-C2-N4-C5 -17° | 0.00
- 2: C1-C2-N4-C5 -173° | 1.27